Tautomeric equilibria, computed (isolated molecules, 298.15 K, ±0.7 kcal/mol):

tautomer A	tautomer B	ΔH (A to B) (kcal/mol)	ΔG (A to B) (kcal/mol)	B at equilibrium (%)
CC(=O)CC1CC1C=COc1ccccc1	CC(O)=CC1CC1C=COc1ccccc1	11.5	11.2	<1
CC(=O)CC1CC1C=COc1ccccc1	C=C(O)CC1CC1C=COc1ccccc1	12.1	11.9	<1